## Enthalpies of isomers of C9H16OS (computed, isolated molecules, 298.15 K, from a machine-learned potential, ±0.2 kcal/mol)

{"isomer": "CS[C@H]1CCCC[C@@H]1C(C)=O", "delta_h_relative_to_the_lowest_isomer_listed_kcal_per_mol": 0.0}
{"isomer": "CS[C@H]1CCCC[C@H]1C(C)=O", "delta_h_relative_to_the_lowest_isomer_listed_kcal_per_mol": 1.4}